Enthalpies of isomers (calculated, isolated molecules, 298.15 K, from a machine-learned potential, ±1.4 kJ/mol)

C7H8O4

isomer	ΔH relative to the lowest isomer listed (kJ/mol)
C=C(/C=C/C(=O)O)C(=O)OC	0.0
C=C(/C=C\C(=O)O)C(=O)OC	17.8

C6H12O2Si

isomer	ΔH relative to the lowest isomer listed (kJ/mol)
CC(=O)CCO/C=C/[SiH3]	0.0
C=CO[C@H](/C=C/[SiH3])CO	81.7
C=CO[C@H](/C=C/[SiH3])OC	105.1

C17H30N3OPS2

isomer	ΔH relative to the lowest isomer listed (kJ/mol)
CN(c1cnc(CS[C@H]2C[C@@H]3CCCNC[C@H]3C2)s1)[C@H](O)P(C)C	0.0
CN(c1cnc(CS[C@H]2C[C@H]3CCCNC[C@@H]3C2)s1)[C@@H](O)P(C)C	0.8
CN(c1cnc(CS[C@H]2C[C@@H]3CCCNC[C@@H]3C2)s1)[C@@H](O)P(C)C	3.2
CN(c1cnc(CS[C@H]2C[C@H]3CCCNC[C@@H]3C2)s1)[C@H](O)P(C)C	3.4